**Enthalpies of isomers (computed, gas phase, 298.15 K)**

C6H12O3S (±0.2 kcal/mol):

| isomer | relative enthalpy (kcal/mol) |
| --- | --- |
| C[S@](=O)[C@H](O)/C=C/CCO | 0.9 |
| C[S@](=O)[C@@H](O)/C=C\CCO | 0.8 |
| C[S@](=O)[C@H](O)/C=C\CCO | 0.3 |
| C[S@](=O)[C@@H](O)/C=C/CCO | 0.0 |

C6H12N2O2S (±0.5 kcal/mol):

| isomer | relative enthalpy (kcal/mol) |
| --- | --- |
| CN(C)[C@H]1C(=O)N[C@@H]1[S@@](C)=O | 60.5 |
| NS(=O)(=O)[C@]12CCCN[C@H]1C2 | 46.6 |
| COC(=O)NC(=S)NC(C)C | 0.0 |